**Calculated geometry of O=C(F)/C=C/[C@H](O)c1ccco1, C8H7FO3 (gas phase, Å, at the energy minimum)**

Rotational constants (GHz): 2.233, 0.428, 0.384

19
O=C(F)/C=C/[C@H](O)c1ccco1
H 1.720 -1.960 -3.404
C -1.608 1.328 2.942
C -1.093 1.441 1.574
C 0.485 -2.504 -1.625
H 0.253 -3.548 -1.736
H 0.589 0.218 1.863
O 1.317 -0.471 -2.023
H 0.078 1.820 -1.868
O -2.581 1.837 3.386
C 1.218 -1.750 -2.478
H -1.673 2.057 0.905
H -0.514 -1.869 0.296
F -0.840 0.536 3.728
C 0.021 0.828 1.173
C 0.089 -1.629 -0.562
H 1.590 1.313 -0.146
C 0.563 0.931 -0.214
C 0.618 -0.416 -0.852
O -0.233 1.837 -0.960